**Bond strengths (calculated, gas phase, 298.15 K, from a machine-learned potential, ±2 kJ/mol)**

**N#CCC(=O)NCBr**

bond: radicals formed | bond dissociation enthalpy (kJ/mol)
C-Br: [CH2]NC(=O)CC#N + [Br] (bromine atom) | 266
C-C: [CH2]C#N + O=[C]NCBr | 338
C-H: N#C[CH]C(=O)NCBr + [H] (hydrogen atom) | 383
C-H: N#CCC(=O)N[CH]Br + [H] (hydrogen atom) | 402
C-N: N#CCC([NH])=O + [CH2]Br | 411
C-N: N#CC[C]=O + [NH]CBr | 417
N-H: N#CCC(=O)[N]CBr + [H] (hydrogen atom) | 469
C-C: [C]#N + [CH2]C(=O)NCBr | 482

**CC(=O)c1cc(N)no1**

C-C: [CH3] (methyl radical) + Nc1cc([C]=O)on1 | 371
N-H: CC(=O)c1cc([NH])no1 + [H] (hydrogen atom) | 401
C-H: [CH2]C(=O)c1cc(N)no1 + [H] (hydrogen atom) | 401
C-C: C[C]=O (acetyl radical) + Nc1c[c]on1 | 431
C-N: CC(=O)c1c[c]no1 + [NH2] (amino radical) | 464
C-H: CC(=O)c1[c]c(N)no1 + [H] (hydrogen atom) | 511